Reaction enthalpies from bond strengths, calculated (isolated molecules, 298.15 K, bond dissociation enthalpies in kJ/mol, ±1.9 kJ/mol):

C#CCC(Br)CN + hydrogen sulfide (S) → C#CCC(S)Br + methylamine (CN): ΔH 42.2 kJ/mol
  broken: C-C in C#CCC(Br)CN 352.6, S-H in hydrogen sulfide (S) 380.5
  formed: C-S in C#CCC(S)Br 303.1, C-H in methylamine (CN) 387.8

C=CCCCBr + methane (C) → C=CCCCC + hydrogen bromide (Br): ΔH 0.3 kJ/mol
  broken: C-Br in C=CCCCBr 301.4, C-H in methane (C) 438.0
  formed: C-C in C=CCCCC 374.4, Br-H in hydrogen bromide (Br) 364.7

CC(=O)C(Br)CCl + water (O) → methanol (CO) + O=CC(Br)CCl: ΔH 96.6 kJ/mol
  broken: C-C in CC(=O)C(Br)CCl 366.3, O-H in water (O) 496.4
  formed: C-O in methanol (CO) 384.1, C-H in O=CC(Br)CCl 382.0

CC(=O)C(C)Br + hydrogen fluoride (F) → fluoromethane (CF) + CC(Br)C=O: ΔH 87.7 kJ/mol
  broken: C-C in CC(=O)C(C)Br 355.7, F-H in hydrogen fluoride (F) 570.3
  formed: C-F in fluoromethane (CF) 461.5, C-H in CC(Br)C=O 376.8